**Geometry (calculated, gas phase, Å, at the energy minimum)**

24
C9H10N2O3
C 0.9186 -0.6733 3.8961
H 1.5722 0.1969 3.8233
H 1.0305 -0.3866 -3.1798
H -0.0482 1.5558 -0.2761
H 1.1248 -2.3522 -1.5679
H -0.1220 -0.3474 3.9229
C 0.2466 -0.0347 -2.5114
C 1.1387 -2.0239 0.5390
O -0.8501 3.0289 -1.9004
C 0.9293 -1.6456 -0.7717
O -2.9695 3.0187 -2.3638
H 1.4921 -3.0131 0.7904
C 0.4735 0.1778 1.2762
H 1.1498 -1.2260 4.7997
O 1.1432 -1.5716 2.8239
H -2.7717 0.7203 -2.8660
N -1.8928 2.4708 -2.1999
N -0.7204 0.5640 -3.0941
C 0.4516 -0.3658 -1.0866
C 0.2481 0.5412 -0.0497
C 0.9053 -1.1122 1.5732
C -1.8639 0.9705 -2.3290
H 0.3193 0.9083 2.0546
H -1.9049 0.5993 -1.3029

Structure: COc1ccc(/C=N\C[N+](=O)[O-])cc1